## Chain link cut from silicon, H56Si32, heated, 1.5 ps at each temperature, calculated

temperature (K),bonds left from before heating,pieces,outcome
300,100%,1,holds its shape
700,100%,1,bends but holds
1100,100%,1,bends but holds
1600,100%,1,bends but holds
2200,100%,1,folds up


## Ladder cut from magnesium oxide, Mg20O20, heated, 1.5 ps at each temperature

temperature (K),bonds left from before heating,pieces,outcome
300,95%,1,bends but holds
700,82%,1,rearranges
1100,78%,1,rearranges
1600,72%,1,rearranges
2200,68%,1,loses its order and draws into a ball